**Calculated electron affinities of radicals (isolated molecules, 298.15 K, machine-learned potential, ±0.5 kcal/mol)**

radical: anion, electron affinity (kcal/mol)
- [O]CC1C=C1: [O-]CC1C=C1, 40.3
- [O]CC1=CC1c1ccccc1: [O-]CC1=CC1c1ccccc1, 53.7